# Isomers (computed, isolated molecules, 298.15 K)

## C11H18N2O3SSi (±1.2 kJ/mol)

isomer: ΔH relative to the lowest isomer listed (kJ/mol)
C/C(=N\O)c1ccccc1[Si](C)(C)CS(N)(=O)=O: 0.0
C/C(=N/O)c1ccccc1[Si](C)(C)CS(N)(=O)=O: 22.7

## C19H33NO (±1.3 kJ/mol)

C[C@H]([C@H]1CN[C@@H]2CCC[C@H]12)[C@H]1CCCC[C@@H]2CCCO[C@H]21: 0.0
C[C@H]([C@H]1CN[C@H]2CCC[C@@H]12)[C@H]1CCCC[C@H]2CCCO[C@H]21: 4.1
C[C@H]([C@H]1CN[C@H]2CCC[C@H]12)[C@H]1CCCC[C@@H]2CCCO[C@@H]21: 34.4
C[C@H]([C@H]1CN[C@H]2CCC[C@H]12)[C@H]1CCCC[C@@H]2CCCO[C@H]21: 48.3

## C18H17N3O2 (±1.4 kJ/mol)

COc1ccc(COC/C=C/c2ccnc3cncnc23)cc1: 0.0
COc1ccc(COC/C=C\c2ccnc3cncnc23)cc1: 1.5

## C5H8O4S (±1.9 kJ/mol)

C[S@](=O)CC(=O)CC(=O)O: 0.0
CC(=O)/C=C(\O)S(C)(=O)=O: 40.9
CS(=O)(=O)CC(=O)CC=O: 46.2

## C2H2FNO2 (±0.7 kJ/mol)

O=[N+]([O-])/C=C/F: 0.0
O=[N+]([O-])/C=C\F: 13.5

## C8H15N (±1.7 kJ/mol)

C=CCC(=N)CC(C)C: 0.0
C=CCCC(=N)C(C)C: 6.3
C#CC[C@H](N)CC(C)C: 79.7

## C10H16O2S (±1 kJ/mol)

C=C[C@H](OC/C=C/[S@@](C)=O)C(=C)C: 0.0
C=C[C@H](OC/C=C/[S@](C)=O)C(=C)C: 2.6
C=C[C@H](OC/C=C\[S@](C)=O)C(=C)C: 12.1
C=C[C@H](OC/C=C\[S@@](C)=O)C(=C)C: 18.7

## C12H9N3S (±3 kJ/mol)

c1cc(Cc2ncsn2)c2cnccc2c1: 0.0
CSc1ccnc(-c2ccc(C#N)cc2)n1: 13.8
N#Cc1cc(S)nc(Cc2ccccc2)n1: 40.7
c1ccc2nc(Sc3cc[nH]c3)cnc2c1: 40.9
c1csc(-c2cc(-c3ccncc3)[nH]n2)c1: 71.4
CSc1cc2ccnnc2c2cccnc12: 83.0